# Bond lengths and angles of C=C[C@@H]1[C@@H](S)[C@@H]1NS(=O)(=O)[C@@]1(CC(=O)[C@]2(NN)S[C@H]2C=C)CN1 (calculated, isolated molecules, atoms numbered as in the SMILES, hydrogens last)

bond: length (Å)
- C1=C2: 1.334
- C2-C3: 1.475
- C3-C4: 1.516
- C4-S5: 1.778
- C4-C6: 1.504
- C6-N7: 1.430
- N7-S8: 1.611
- S8=O9: 1.430
- S8=O10: 1.430
- S8-C11: 1.780
- C11-C12: 1.508
- C12-C13: 1.515
- C13=O14: 1.211
- C13-C15: 1.519
- C15-N16: 1.428
- N16-N17: 1.428
- C15-S18: 1.804
- S18-C19: 1.841
- C19-C20: 1.471
- C20=C21: 1.334
- C11-C22: 1.478
- C22-N23: 1.469
- C6-C3: 1.508
- N23-C11: 1.465
- C19-C15: 1.491
- C1-H24: 1.082
- C1-H25: 1.080
- C2-H26: 1.084
- C3-H27: 1.082
- C4-H28: 1.082
- S5-H29: 1.339
- C6-H30: 1.080
- N7-H31: 1.018
- C12-H32: 1.087
- C12-H33: 1.092
- N16-H34: 1.012
- N17-H35: 1.015
- N17-H36: 1.013
- C19-H37: 1.083
- C20-H38: 1.084
- C21-H39: 1.082
- C21-H40: 1.080
- C22-H41: 1.080
- C22-H42: 1.081
- N23-H43: 1.016

angle: value (degrees)
- C1-C2-C3: 123.4
- C2-C3-C4: 119.4
- C2-C3-C6: 120.7
- C4-C3-C6: 59.7
- C3-C4-S5: 117.1
- C3-C4-C6: 59.9
- S5-C4-C6: 119.5
- C4-C6-N7: 121.4
- C4-C6-C3: 60.4
- N7-C6-C3: 118.3
- C6-N7-S8: 122.3
- N7-S8-O9: 107.7
- N7-S8-O10: 106.5
- N7-S8-C11: 107.6